Calculated bonds broken and formed (isolated molecules, 298.15 K, bond dissociation enthalpies in kJ/mol, from a machine-learned potential, ±2 kJ/mol):

c1nnnc2c1SCC2 + Cl -> ClC1Cc2nnncc2S1 + [H][H]
Broken: C-H in c1nnnc2c1SCC2 384.6, Cl-H in Cl 431.1
Formed: C-Cl in ClC1Cc2nnncc2S1 310.5, H-H in [H][H] 435.4
ΔH = 815.7 - 745.9 = 69.8 kJ/mol

c1nsc2c1CNCS2 + Cl -> Clc1nsc2c1CNCS2 + [H][H]
Broken: C-H in c1nsc2c1CNCS2 459.0, Cl-H in Cl 431.1
Formed: C-Cl in Clc1nsc2c1CNCS2 396.9, H-H in [H][H] 435.4
ΔH = 890.1 - 832.3 = 57.8 kJ/mol